Geometry and vibrations (computed, gas phase, Å, at the energy minimum)

C=CCCC(=O)C(=O)CSC, C8H12O2S:

Frequencies (harmonic, cm-1): 27, 40, 53, 73, 99, 105, 138, 154, 176, 241, 279, 304, 377, 413, 483, 525, 543, 637, 692, 722, 742, 785, 811, 895, 939, 944, 984, 996, 1006, 1023, 1035, 1050, 1127, 1185, 1220, 1240, 1272, 1310, 1326, 1339, 1364, 1372, 1447, 1458, 1472, 1474, 1491, 1492, 1696, 1749, 1763, 3034, 3044, 3069, 3084, 3088, 3133, 3134, 3142, 3149, 3150, 3167, 3238
Zero-point energy: 116.5 kcal/mol
Entropy at 298.15 K (vibrations below 60 cm^-1 counted as 60): 486.1 J/(mol K)
Rotational constants (GHz): 1.266, 0.584, 0.490

23
C=CCCC(=O)C(=O)CSC C8H12O2S
H 1.5843 -3.2516 -0.9666
C 0.6979 -1.2651 -0.6131
H -0.4776 -4.4394 -1.4415
H 1.0050 3.0815 1.3052
O -0.9269 0.5415 1.7311
H -2.5547 2.9824 -0.3194
H -1.4470 -2.8851 -1.1956
C 1.3701 0.4284 1.0813
O 2.4060 1.0538 1.1168
H -2.1596 2.2243 -1.8749
C -1.9134 2.2582 -0.8165
C -0.4871 -3.3847 -1.2088
H 1.3276 -0.7412 -1.3363
C 0.0403 2.6336 1.0849
C 0.0464 1.1623 1.3607
C 1.2749 -1.0408 0.7940
H -0.7661 3.1332 1.6154
H 2.2752 -1.4629 0.8711
C 0.6379 -2.7212 -0.9498
H 0.6193 -1.5110 1.5262
S -0.1881 2.7628 -0.7095
H -0.3017 -0.8320 -0.6763
H -2.0628 1.2731 -0.3784

O=C(CCc1ccccc1)O/N=C/C1CCC1, C14H17NO2:

Frequencies (harmonic, cm-1): 25, 52, 59, 62, 64, 85, 112, 124, 165, 190, 223, 264, 312, 354, 362, 411, 440, 493, 513, 531, 565, 604, 628, 663, 712, 725, 767, 772, 783, 788, 835, 861, 905, 923, 943, 950, 956, 961, 971, 984, 988, 1005, 1005, 1019, 1035, 1050, 1051, 1102, 1120, 1145, 1163, 1172, 1200, 1208, 1212, 1234, 1245, 1258, 1265, 1272, 1278, 1284, 1332, 1348, 1360, 1369, 1382, 1401, 1483, 1485, 1488, 1489, 1497, 1517, 1534, 1632, 1654, 1686, 1814, 3053, 3053, 3067, 3070, 3080, 3084, 3104, 3117, 3120, 3134, 3144, 3164, 3164, 3170, 3181, 3191, 3202
Zero-point energy: 178.7 kcal/mol
Entropy at 298.15 K (vibrations below 60 cm^-1 counted as 60): 537.5 J/(mol K)
Rotational constants (GHz): 0.633, 0.408, 0.310

34
O=C(CCc1ccccc1)O/N=C/C1CCC1 C14H17NO2
H -1.9955 -1.5341 -0.9741
O 0.2954 -2.6277 -0.2995
H 1.4639 0.9853 1.7873
H 1.6125 -0.8084 -2.6418
C 1.5043 2.0528 -0.8248
N -0.2818 -1.6464 0.5470
C -0.7090 1.3518 -1.4671
H -0.4728 1.6939 4.0534
C 0.1281 2.2547 -0.8212
H 1.7684 0.7208 3.5213
H -2.0101 -0.2542 -3.1238
H 1.3687 -2.0803 1.6842
H -1.2329 0.6124 1.2845
C 0.0847 -0.5011 2.6072
C -1.0975 0.4559 2.3525
C 2.0350 0.9463 -1.4797
H -2.1786 -2.5774 -2.4025
H -0.2926 3.1164 -0.3207
C 1.0068 0.7428 2.7455
C -0.2626 1.5880 2.9903
H -0.6155 -1.1748 -3.6745
C -0.1880 0.2402 -2.1285
C 1.1939 0.0492 -2.1297
C -0.2972 -2.7486 -1.5244
H -0.0101 -0.9983 3.5748
O 0.2082 -3.5167 -2.2955
C 0.4549 -1.4997 1.5748
H -1.7801 1.5129 -1.4623
C -1.1003 -0.7552 -2.7927
H 3.1039 0.7854 -1.4926
H 2.1583 2.7572 -0.3295
H -2.0520 0.2028 2.8067
C -1.5053 -1.9129 -1.8637
H -0.3050 2.5670 2.5190

CC(=O)NCOC(=O)CC(=O)O, C6H9NO5:

Frequencies (harmonic, cm-1): 30, 44, 55, 76, 88, 103, 130, 200, 219, 330, 351, 393, 433, 507, 526, 577, 599, 603, 659, 661, 721, 785, 853, 886, 909, 978, 998, 1004, 1064, 1124, 1162, 1181, 1190, 1262, 1290, 1332, 1341, 1401, 1410, 1436, 1460, 1480, 1487, 1494, 1540, 1780, 1795, 1821, 3052, 3093, 3124, 3128, 3152, 3172, 3205, 3630, 3768
Zero-point energy: 101.6 kcal/mol
Entropy at 298.15 K (vibrations below 60 cm^-1 counted as 60): 473.6 J/(mol K)
Rotational constants (GHz): 1.322, 0.657, 0.528

21
CC(=O)NCOC(=O)CC(=O)O C6H9NO5
H -0.0952 1.2620 1.5065
O 1.2169 0.6541 -0.8615
C 1.6638 1.1631 0.4211
H -1.1585 -1.2088 2.0600
C -1.2180 -0.8122 -1.9201
H 0.3089 0.0664 -3.1120
H 2.6308 0.7011 0.5705
H 1.7273 2.2441 0.3616
H -0.7418 -0.0996 3.3722
O -1.4399 -1.0414 -0.7617
C -0.3722 -0.9179 2.7571
C 0.8334 -0.5106 1.9555
H -0.1151 -1.7674 3.3800
O -1.6134 -1.6123 -2.9236
N 0.7864 0.7790 1.4662
C 0.0608 1.1761 -1.2813
C -0.4852 0.3980 -2.4468
H -2.0811 -2.3536 -2.5181
O 1.7761 -1.2429 1.7423
H -1.1866 1.0133 -3.0054
O -0.4974 2.1093 -0.7627

O=C(O)CN[C@@H](B(O)O)C(=O)O, C4H8BNO6:

Frequencies (harmonic, cm-1): 45, 47, 60, 77, 97, 178, 203, 235, 306, 330, 381, 417, 492, 505, 531, 548, 566, 608, 648, 657, 659, 718, 748, 765, 863, 875, 930, 1001, 1027, 1097, 1129, 1159, 1193, 1210, 1222, 1295, 1320, 1324, 1382, 1410, 1421, 1466, 1470, 1540, 1768, 1818, 2935, 3064, 3112, 3564, 3714, 3758, 3770, 3858
Zero-point energy: 93.7 kcal/mol
Entropy at 298.15 K (vibrations below 60 cm^-1 counted as 60): 462.9 J/(mol K)
Rotational constants (GHz): 1.263, 0.622, 0.487

20
O=C(O)CN[C@@H](B(O)O)C(=O)O C4H8BNO6
O -1.6176 1.0530 2.5637
O 1.1998 -2.5812 -2.2097
H -0.8447 -0.6521 0.3288
H 0.5578 0.7117 3.5886
N 0.9553 0.4058 -0.1191
B -0.4721 0.6856 1.9512
C 1.2130 -0.4064 -1.2786
O 0.8929 -2.4347 0.0068
H -1.6164 2.3386 -1.8213
O -2.5310 1.3671 -0.0151
O 0.6801 0.5347 2.6535
O -0.8870 1.8237 -1.4513
H -2.3283 1.1637 1.9170
H 1.5916 0.1742 0.6302
C -1.3766 1.2252 -0.3605
H 1.1279 -3.5176 -1.9857
H 0.5514 -0.1197 -2.0956
H 2.2287 -0.2294 -1.6353
C -0.4003 0.3571 0.3868
C 1.0757 -1.8991 -1.0543

C=C/C=C/N(C)CP(C)C, C8H16NP:

Frequencies (harmonic, cm-1): 34, 48, 98, 136, 150, 166, 174, 193, 219, 230, 239, 279, 303, 335, 378, 423, 509, 582, 664, 670, 706, 732, 809, 833, 839, 873, 884, 906, 944, 953, 968, 971, 1023, 1101, 1148, 1185, 1197, 1252, 1291, 1316, 1317, 1324, 1333, 1359, 1411, 1452, 1460, 1467, 1469, 1472, 1478, 1482, 1494, 1519, 1654, 1695, 2999, 3011, 3019, 3022, 3071, 3084, 3107, 3109, 3127, 3128, 3131, 3136, 3149, 3153, 3180, 3242
Zero-point energy: 141.3 kcal/mol
Entropy at 298.15 K (vibrations below 60 cm^-1 counted as 60): 473.4 J/(mol K)
Rotational constants (GHz): 2.132, 0.519, 0.456

26
C=C/C=C/N(C)CP(C)C C8H16NP
P -0.1466 -1.7138 1.5313
H 1.9976 -2.5362 0.7617
H 1.2836 1.5188 -2.8295
H -1.0538 -3.7022 0.3956
C 0.4557 1.9976 -0.8925
H 0.8964 -2.3224 -0.6138
H -0.1478 -4.1166 1.8617
C -0.8514 -3.4074 1.4272
H 2.6536 3.4998 -3.0857
H 0.4362 2.7339 -0.0994
C 1.2873 2.2696 -2.0451
H -1.5149 2.4104 0.9894
C -0.2767 0.8663 -0.8063
H -1.7759 -3.4606 2.0008
C -1.2735 1.4038 1.3282
H 2.0818 4.1355 -1.4468
H -2.3786 -1.0011 0.8974
C 2.0498 3.3612 -2.2018
H -1.4322 -1.3993 -0.5374
N -1.1655 0.5264 0.1856
H -2.0762 1.0488 1.9707
H 1.6807 -0.9170 0.1388
C -1.3996 -0.8828 0.4262
C 1.2322 -1.8906 0.3315
H -0.2120 0.1337 -1.6037
H -0.3503 1.4443 1.9160

C=C/C=C\N(C)CP(C)C, C8H16NP:

Frequencies (harmonic, cm-1): 35, 38, 86, 102, 124, 168, 190, 191, 211, 239, 274, 281, 312, 335, 396, 456, 469, 669, 674, 703, 731, 757, 792, 807, 830, 840, 889, 896, 938, 947, 959, 968, 1017, 1080, 1136, 1150, 1202, 1280, 1293, 1305, 1317, 1331, 1334, 1407, 1429, 1455, 1464, 1466, 1470, 1477, 1481, 1495, 1502, 1527, 1638, 1688, 3005, 3008, 3019, 3023, 3067, 3088, 3108, 3109, 3126, 3129, 3130, 3146, 3147, 3167, 3205, 3244
Zero-point energy: 141.5 kcal/mol
Entropy at 298.15 K (vibrations below 60 cm^-1 counted as 60): 474.6 J/(mol K)
Rotational constants (GHz): 2.351, 0.520, 0.483

26
C=C/C=C\N(C)CP(C)C C8H16NP
N -0.4231 0.8580 -0.5641
C -1.5998 1.2527 0.1738
H -1.4890 2.2829 0.5052
H 2.2629 2.7691 3.3258
P -0.9496 -1.8767 -0.7936
H -1.8340 -2.5798 -2.9497
C 1.1958 2.5891 3.3312
H 1.4908 -2.1335 -0.9715
H -2.4593 1.1919 -0.4918
H 2.3632 1.7526 1.1195
H 0.7636 -3.3175 0.1338
C -0.9451 -2.8232 -2.3686
H 1.6033 0.7817 -0.7954
C 0.7380 -2.2787 -0.1938
C -0.6006 -0.2011 -1.5344
H -0.4860 1.8723 2.3417
C 1.2886 1.6204 1.0796
C 0.8445 1.0754 -0.0790
H -0.0577 -2.6099 -2.9678
H 0.2965 -0.2604 -2.1573
H 0.9843 -1.6480 0.6595
C 0.5797 2.0348 2.2751
H -1.7989 0.6157 1.0408
H 0.6457 2.8707 4.2161
H -0.9718 -3.8899 -2.1496
H -1.4419 0.0515 -2.1855